## Reaction energies (computed, gas phase, 298.15 K, ±0.03 to 0.06 eV)

reaction: type | reaction enthalpy (eV)
CC(=O)C=Cn1ncc(OC(F)(F)F)c1C + methylamine (CN) -> CN=C(C)C=Cn1ncc(OC(F)(F)F)c1C + water (O): imine formation with methylamine | 0.025
CC(=O)C=Cn1ncc(OC(F)(F)F)c1C + hydrogen ([H][H]) -> CC(=O)CCn1ncc(OC(F)(F)F)c1C: hydrogenation of the C=C bond | -1.191
CC(=O)C=Cn1ncc(OC(F)(F)F)c1C + bromine (BrBr) -> CC(=O)C(Br)C(Br)n1ncc(OC(F)(F)F)c1C: addition of bromine to the C=C bond | -0.941
CC(=O)C=Cn1ncc(OC(F)(F)F)c1C + hydrogen chloride (Cl) -> CC(=O)CC(Cl)n1ncc(OC(F)(F)F)c1C: addition of hydrogen chloride to the C=C bond | -0.520
CC(=O)C=Cn1ncc(OC(F)(F)F)c1C + water (O) -> CC(=O)C(O)Cn1ncc(OC(F)(F)F)c1C: addition of water to the C=C bond | -0.425
CC(=O)C=Cn1ncc(OC(F)(F)F)c1C + hydrogen bromide (Br) -> CC(=O)CC(Br)n1ncc(OC(F)(F)F)c1C: addition of hydrogen bromide to the C=C bond | -0.608
CC(=O)C=Cn1ncc(OC(F)(F)F)c1C + methanol (CO) -> COC(C)(O)C=Cn1ncc(OC(F)(F)F)c1C: addition of methanol to the carbonyl group | -0.217
CC(=O)C=Cn1ncc(OC(F)(F)F)c1C + hydrogen ([H][H]) -> Cc1c(OC(F)(F)F)cnn1C=CC(C)O: hydrogenation of the C=O bond | -0.481
CC(=O)CC(=O)NCOc1nnsn1 + chlorine (ClCl) -> CC(=O)CC(=O)NC(Cl)Oc1nnsn1 + hydrogen chloride (Cl): chlorination of a saturated carbon | -1.203
CC(=O)CC(=O)NCOc1nnsn1 + methane (C) -> acetaldehyde (CC=O) + CCC(=O)NCOc1nnsn1: exchange of groups with methane | 0.390
CC(=O)CC(=O)NCOc1nnsn1 + methane (C) -> ethane (CC) + O=CCC(=O)NCOc1nnsn1: exchange of groups with methane | 0.505
CC(=O)CC(=O)NCOc1nnsn1 + methylamine (CN) -> CN=C(C)CC(=O)NCOc1nnsn1 + water (O): imine formation with methylamine | -0.012
CC(=O)CC(=O)NCOc1nnsn1 + water (O) -> CC(O)(O)CC(=O)NCOc1nnsn1: hydration of the carbonyl group | -0.253
CC(=O)CC(=O)NCOc1nnsn1 + methanol (CO) -> COC(C)(O)CC(=O)NCOc1nnsn1: addition of methanol to the carbonyl group | -0.470
CC(=O)CC(=O)NCOc1nnsn1 + hydrogen ([H][H]) -> CC(O)CC(=O)NCOc1nnsn1: hydrogenation of the C=O bond | -0.724
CC(=O)CC(=O)NCOc1nnsn1 + chlorine (ClCl) -> O=C(CCl)CC(=O)NCOc1nnsn1 + hydrogen chloride (Cl): chlorination of a saturated carbon | -0.987
CC(=O)CC(C)(CC(C)(C)C)c1nccc(OCCNC(C)=O)n1 + hydroxylamine (NO) -> CC(=O)NCCOc1ccnc(C(C)(CC(C)=NO)CC(C)(C)C)n1 + water (O): oxime formation | -0.359
CC(=O)CC(C)(CC(C)(C)C)c1nccc(OCCNC(C)=O)n1 + chlorine (ClCl) -> CC(=O)CC(C)(CC(C)(C)C)c1ncc(Cl)c(OCCNC(C)=O)n1 + hydrogen chloride (Cl): chlorination of the aromatic ring | -1.114
CC(=O)CC(C)(CC(C)(C)C)c1nccc(OCCNC(C)=O)n1 + methane (C) -> ethane (CC) + CC(=O)NCCOc1ccnc(C(C)(CC=O)CC(C)(C)C)n1: exchange of groups with methane | 0.414
CC(=O)CC(C)(CC(C)(C)C)c1nccc(OCCNC(C)=O)n1 + chlorine (ClCl) -> CC(=O)NCCOc1ccnc(C(C)(CC(C)(C)C)C(Cl)C(C)=O)n1 + hydrogen chloride (Cl): chlorination of a saturated carbon | -1.153
CC(=O)CC(C)(CC(C)(C)C)c1nccc(OCCNC(C)=O)n1 + nitric acid (O[N+](=O)[O-]) -> CC(=O)CC(C)(CC(C)(C)C)c1nc(OCCNC(C)=O)cc([N+](=O)[O-])n1 + water (O): nitration of the aromatic ring with nitric acid | -1.227
CC(=O)CC(C)(CC(C)(C)C)c1nccc(OCCNC(C)=O)n1 + hydrogen cyanide (C#N) -> CC(=O)NCCOc1ccnc(C(C)(CC(C)(C)C)CC(C)(O)C#N)n1: addition of hydrogen cyanide to the carbonyl group | -0.345
CC(=O)CC(C)(CC(C)(C)C)c1nccc(OCCNC(C)=O)n1 + water (O) -> CC(=O)CC(C)(CC(C)(C)C)c1nccc(OCCN)n1 + acetic acid (CC(=O)O): hydrolysis of the C(=O)-N bond | 0.236
CC(=O)CC1CCC1NN + hydroxylamine (NO) -> CC(CC1CCC1NN)=NO + water (O): oxime formation | -0.375
CC(=O)CC1CCC1NN + methane (C) -> acetaldehyde (CC=O) + CCC1CCC1NN: exchange of groups with methane | 0.584
CC(=O)CC1CCC1NN + hydrogen cyanide (C#N) -> CC(O)(C#N)CC1CCC1NN: addition of hydrogen cyanide to the carbonyl group | -0.635
CC(=O)CC1CCC1NN + hydrogen ([H][H]) -> CC(O)CC1CCC1NN: hydrogenation of the C=O bond | -0.540
CC(=O)CC1CCC1NN + hydrogen ([H][H]) -> CCC(CCC(C)=O)NN: opening of the four-membered ring with hydrogen | -1.341
CC(=O)CC1CCC1NN + hydrogen ([H][H]) -> CCC(CNN)CC(C)=O: opening of the four-membered ring with hydrogen | -1.271
CC(=O)CC1CCC1NN + water (O) -> CC(O)(O)CC1CCC1NN: hydration of the carbonyl group | -0.182
CC(=O)CC1CCC1NN + methanol (CO) -> COC(C)(O)CC1CCC1NN: addition of methanol to the carbonyl group | -0.333
CC(=O)CCOC1CCC(C(N)=O)S1 + chlorine (ClCl) -> CC(=O)CCOC1(Cl)CCC(C(N)=O)S1 + hydrogen chloride (Cl): chlorination of a saturated carbon | -1.169
CC(=O)CCOC1CCC(C(N)=O)S1 + water (O) -> CC(O)(O)CCOC1CCC(C(N)=O)S1: hydration of the carbonyl group | -0.109
CC(=O)CCOC1CCC(C(N)=O)S1 + methylamine (CN) -> CN=C(C)CCOC1CCC(C(N)=O)S1 + water (O): imine formation with methylamine | 0.116
CC(=O)CCOC1CCC(C(N)=O)S1 + methanol (CO) -> COC(C)(O)CCOC1CCC(C(N)=O)S1: addition of methanol to the carbonyl group | -0.247
CC(=O)CCOC1CCC(C(N)=O)S1 + chlorine (ClCl) -> NC(=O)C1CCC(OCCC(=O)CCl)S1 + hydrogen chloride (Cl): chlorination of a saturated carbon | -0.945
CC(=O)CCOC1CCC(C(N)=O)S1 + hydroxylamine (NO) -> CC(CCOC1CCC(C(N)=O)S1)=NO + water (O): oxime formation | -0.277
CC(=O)CCOC1CCC(C(N)=O)S1 + water (O) -> CC(=O)CCOC1CCC(C(=O)O)S1 + ammonia (N): hydrolysis of the C(=O)-N bond | 0.249
CC(=O)CCOC1CCC(C(N)=O)S1 + hydrogen ([H][H]) -> CC(O)CCOC1CCC(C(N)=O)S1: hydrogenation of the C=O bond | -0.568